**Bond lengths and angles, calculated (isolated molecules, atoms numbered as in the SMILES, hydrogens last)**

C[S@](=O)C[C@@H](CO)c1ccc(C(F)(F)F)cc1:

bond	length (Å)
C1-S2	1.794
S2=O3	1.494
S2-C4	1.810
C4-C5	1.533
C5-C6	1.536
C6-O7	1.405
C5-C8	1.512
C8:C9	1.397
C9:C10	1.388
C10:C11	1.391
C11-C12	1.499
C12-F13	1.337
C12-F14	1.337
C12-F15	1.341
C11:C16	1.389
C16:C17	1.389
C17:C8	1.394

angle	value (degrees)
C1-S2-O3	106.8
C1-S2-C4	99.1
O3-S2-C4	108.4
S2-C4-C5	120.6
C4-C5-C6	114.5
C4-C5-C8	108.3
C6-C5-C8	110.2
C5-C6-O7	113.2
C5-C8-C9	121.0
C5-C8-C17	120.4
C9-C8-C17	118.6
C8-C9-C10	120.8
C9-C10-C11	119.7
C10-C11-C12	119.8

CCOc1oc(CO)nc1N(C)c1ncnc(/C=N/O)n1:

bond	length (Å)
C1-C2	1.504
C2-O3	1.453
O3-C4	1.319
C4:O5	1.378
O5:C6	1.350
C6-C7	1.489
C7-O8	1.405
C6:N9	1.288
N9:C10	1.393
C10-N11	1.396
N11-C12	1.460
N11-C13	1.353
C13:N14	1.348
N14:C15	1.322
C15:N16	1.333
N16:C17	1.340
C17-C18	1.472
C18=N19	1.276
N19-O20	1.390
C17:N21	1.326
C10:C4	1.351
N21:C13	1.343

angle	value (degrees)
C1-C2-O3	107.3
C2-O3-C4	114.0
O3-C4-O5	118.9
O3-C4-C10	133.3
O5-C4-C10	107.7
C4-O5-C6	104.1
O5-C6-C7	119.3
O5-C6-N9	114.9
C7-C6-N9	125.8
C6-C7-O8	110.4
C6-N9-C10	104.3
N9-C10-N11	121.5
N9-C10-C4	109.0
N11-C10-C4	129.5

C(=N/c1cccnc1)/c1cccc2nnccc12:

bond	length (Å)
C1=N2	1.277
N2-C3	1.409
C3:C4	1.392
C4:C5	1.387
C5:C6	1.390
C6:N7	1.336
N7:C8	1.331
C1-C9	1.486
C9:C10	1.375
C10:C11	1.414
C11:C12	1.368
C12:C13	1.416
C13:N14	1.366
N14:N15	1.299
N15:C16	1.360
C16:C17	1.369
C17:C18	1.405
C8:C3	1.396
C18:C9	1.427
C18:C13	1.412

angle	value (degrees)
N2-C1-C9	128.8
C1-N2-C3	121.3
N2-C3-C4	123.7
N2-C3-C8	118.0
C4-C3-C8	118.1
C3-C4-C5	118.3
C4-C5-C6	119.0
C5-C6-N7	123.3
C6-N7-C8	117.3
N7-C8-C3	123.8
C1-C9-C10	118.2
C1-C9-C18	122.8
C10-C9-C18	119.0
C9-C10-C11	121.7